## Bonds broken and formed, calculated (gas phase, 298.15 K, bond dissociation enthalpies in kJ/mol, ±2 kJ/mol)

C=C(F)COC=CCN + [H][H] (hydrogen) → C=COCC(=C)F + CN (methylamine)
Broken: C-C in C=C(F)COC=CCN 397.4, H-H in [H][H] (hydrogen) 435.4
Formed: C-H in C=COCC(=C)F 474.6, C-H in CN (methylamine) 387.8
ΔH = 832.8 - 862.4 = -29.6 kJ/mol